## Reaction enthalpies from bond strengths (calculated, gas phase, 298.15 K, bond dissociation enthalpies in kJ/mol, ±2 kJ/mol)

O=[N+]([O-])c1ncc(Cc2ccccc2)cn1 + CCl -> Cc1cnc([N+](=O)[O-])nc1 + ClCc1ccccc1; broken C-C in O=[N+]([O-])c1ncc(Cc2ccccc2)cn1 397.1, C-Cl in CCl 349.7; formed C-C in Cc1cnc([N+](=O)[O-])nc1 449.1, C-Cl in ClCc1ccccc1 299.6; ΔH 746.8 - 748.7 = -1.9 kJ/mol

O=[N+]([O-])c1ncc(Cl)cn1 + F -> O=[N+]([O-])c1ncc(F)cn1 + Cl; broken C-Cl in O=[N+]([O-])c1ncc(Cl)cn1 405.6, F-H in F 570.3; formed C-F in O=[N+]([O-])c1ncc(F)cn1 524.0, Cl-H in Cl 431.1; ΔH 975.9 - 955.1 = 20.8 kJ/mol

O=[N+]([O-])c1ncc(O)cn1 + OO -> O=[N+]([O-])c1ncc(O)c(O)n1 + O; broken C-H in O=[N+]([O-])c1ncc(O)cn1 448.0, O-O in OO 209.5; formed C-O in O=[N+]([O-])c1ncc(O)c(O)n1 489.9, H-O in O 496.4; ΔH 657.5 - 986.3 = -328.8 kJ/mol